Calculated conformers of S[C@H]1CC[C@H](Cl)[C@H](Br)C1 (isolated molecules, atoms numbered as in the SMILES, hydrogens last, ±0.1 kcal/mol)

conformer: shape | ΔE (kcal/mol)
- 1: H10-S1-C2-C3 -62°; S1 on C2 equatorial; Cl6 on C5 equatorial; Br8 on C7 axial | 0.00
- 2: H10-S1-C2-C3 63°; S1 on C2 equatorial; Cl6 on C5 equatorial; Br8 on C7 axial | 0.38
- 3: H10-S1-C2-C3 56°; S1 on C2 axial; Cl6 on C5 axial; Br8 on C7 equatorial | 0.45
- 4: H10-S1-C2-C3 -60°; S1 on C2 axial; Cl6 on C5 axial; Br8 on C7 equatorial | 1.16
- 5: H10-S1-C2-C3 69° | 6.45